Calculated forces (kJ/mol/Å, ±0.9) and positions (Å), a distorted molecule. Atoms in the order of the SMILES, hydrogens last

**CC(=O)C[C@H]1CC[C@@H](CF)C1**

Energy above the relaxed shape: 36.4 kJ/mol

26
forces, positions
C -131.9 -41.7 139.0 3.420 0.069 -2.020
C -15.0 119.4 -187.1 2.540 -0.129 -0.750
O 14.9 -65.0 81.3 2.823 -0.915 0.102
C 139.0 -16.9 53.3 1.304 0.802 -0.695
C -7.2 -23.6 3.8 0.368 0.436 0.420
C -44.2 213.7 -113.4 -0.773 1.396 0.612
C -2.2 35.2 159.5 -1.762 0.667 1.484
C 169.1 -31.1 -98.1 -1.642 -0.811 1.139
C -86.4 130.9 132.5 -2.835 -1.365 0.424
F 8.6 -3.6 -31.0 -3.151 -0.579 -0.670
C -184.3 68.4 -74.8 -0.342 -0.896 0.228
H 85.0 -43.3 3.1 4.336 -0.443 -1.880
H -20.5 -16.4 -36.2 2.892 -0.318 -2.874
H 23.6 90.0 -24.8 3.568 1.112 -2.156
H -46.9 -47.6 -9.0 1.748 1.819 -0.573
H -17.2 10.8 -40.0 0.807 0.760 -1.652
H 52.4 11.7 57.8 0.911 0.351 1.341
H -22.8 -138.7 -35.7 -0.483 2.430 1.007
H 37.0 -26.0 95.4 -1.235 1.602 -0.404
H -17.8 15.6 -8.7 -2.780 1.021 1.380
H -24.3 -20.9 -88.6 -1.482 0.833 2.562
H -23.6 -26.1 34.9 -1.446 -1.400 2.022
H 34.0 -118.5 -59.4 -2.741 -2.370 0.129
H -13.1 -9.4 -14.9 -3.684 -1.294 1.111
H 44.8 -11.5 46.8 -0.732 -0.929 -0.817
H 48.8 -55.1 14.4 0.247 -1.761 0.418